Proton affinities, computed (isolated molecules, 298.15 K, from a machine-learned potential, ±0.6 kcal/mol)

COc1cccc2cc(SC)[nH]c12

| ion formed | atom | proton affinity (kcal/mol) |
| --- | --- | --- |
| COc1cccc2cc([SH+]C)[nH]c12 | S | 199.5 |
| C[OH+]c1cccc2cc(SC)[nH]c12 | O | 188.9 |

COc1cccc2cc([N+](=O)[O-])[nH]c12

| ion formed | atom | proton affinity (kcal/mol) |
| --- | --- | --- |
| C[OH+]c1cccc2cc([N+](=O)[O-])[nH]c12 | O | 178.9 |

CS(=O)(=O)c1cc2cccc(Br)c2[nH]1

| ion formed | atom | proton affinity (kcal/mol) |
| --- | --- | --- |
| CS(=O)(=[OH+])c1cc2cccc(Br)c2[nH]1 | O | 194.9 |

CS(=O)(=O)c1cc2cccc(C#N)c2[nH]1

| ion formed | atom | proton affinity (kcal/mol) |
| --- | --- | --- |
| CS(=O)(=O)c1cc2cccc(C#[NH+])c2[nH]1 | N | 193.1 |
| CS(=O)(=[OH+])c1cc2cccc(C#N)c2[nH]1 | O | 191.3 |

CS(=O)(=O)c1cc2cccc(C(F)(F)F)c2[nH]1

| ion formed | atom | proton affinity (kcal/mol) |
| --- | --- | --- |
| CS(=O)(=[OH+])c1cc2cccc(C(F)(F)F)c2[nH]1 | O | 192.8 |

CS(=O)(=O)c1cc2cccc(C(N)=O)c2[nH]1

| ion formed | atom | proton affinity (kcal/mol) |
| --- | --- | --- |
| CS(=O)(=O)c1cc2cccc(C(N)=[OH+])c2[nH]1 | O | 207.0 |
| CS(=O)(=[OH+])c1cc2cccc(C(N)=O)c2[nH]1 | O | 200.3 |